Isomers, calculated (isolated molecules, 298.15 K, ±0.009 eV)

C9H12F2

{"isomer": "CC[C@H]1C=C[C@@H](C(F)F)C=C1", "relative_enthalpy_ev": 0.000}
{"isomer": "CC[C@H]1C=C[C@H](C(F)F)C=C1", "relative_enthalpy_ev": 0.005}

C11H22O

{"isomer": "COC[C@H]1CC[C@H](C(C)C)CC1", "relative_enthalpy_ev": 0.000}
{"isomer": "COC[C@H]1CC[C@@H](C(C)C)CC1", "relative_enthalpy_ev": 0.071}

C7H8O2

{"isomer": "C#CC/C=C\\CC(=O)O", "relative_enthalpy_ev": 0.087}
{"isomer": "C#CC/C=C/CC(=O)O", "relative_enthalpy_ev": 0.000}